Reaction thermochemistry, calculated (isolated molecules, 298.15 K, ±3 kJ/mol)

reaction,reaction enthalpy (kJ/mol)
CC(C)(C)COC[N+](=O)[O-] + methane (C) ⇌ neopentane (CC(C)(C)C) + COC[N+](=O)[O-],34.2
CC(C)(C)COC[N+](=O)[O-] + methane (C) ⇌ ethane (CC) + CC(C)COC[N+](=O)[O-],22.3
CC(C)(C)COC[N+](=O)[O-] + 3 hydrogen ([H][H]) ⇌ CC(C)(C)COCN + 2 water (O),-450.1
CC(C)(C)COC[N+](=O)[O-] + chlorine (ClCl) ⇌ CC(C)(C)COC(Cl)[N+](=O)[O-] + hydrogen chloride (Cl),-108.5